Computed bond strengths of CCc1nccc(N)n1 (gas phase, 298.15 K, ±0.5 kcal/mol)

bond	radicals formed	bond dissociation enthalpy (kcal/mol)
C-H	CCc1nc[c]c(N)n1 + hydrogen atom ([H])	114.3
C-H	CCc1n[c]cc(N)n1 + hydrogen atom ([H])	106.8
C-N	CCc1n[c]ccn1 + amino radical ([NH2])	106.8
C-H	[CH2]Cc1nccc(N)n1 + hydrogen atom ([H])	102.1
C-C	ethyl radical ([CH2]C) + Nc1ccn[c]n1	100.9
N-H	CCc1nccc([NH])n1 + hydrogen atom ([H])	99.9
C-H	C[CH]c1nccc(N)n1 + hydrogen atom ([H])	88.9
C-C	methyl radical ([CH3]) + [CH2]c1nccc(N)n1	80.7